# Effects of one substituent, computed (gas phase, 298.15 K, ±0.5 kcal/mol)

## Deprotonation enthalpy

substituent: molecule, product, deprotonation enthalpy (kcal/mol)
- 4-pyridyl: N#CC(O)(CCO)Cc1ccncc1, N#CC([O-])(CCO)Cc1ccncc1, 336.5
- amino: N#CC(O)(CN)CCO, N#CC([O-])(CN)CCO, 340.9
- 2-thienyl: N#CC(O)(CCO)Cc1cccs1, N#CC([O-])(CCO)Cc1cccs1, 338.6
- H: CC(O)(C#N)CCO, CC([O-])(C#N)CCO, 344.2
- cyclobutyl: N#CC(O)(CCO)CC1CCC1, N#CC([O-])(CCO)CC1CCC1, 343.7
- mercapto: N#CC(O)(CS)CCO, N#CC([O-])(CS)CCO, 340.9

## Proton affinity

substituent: molecule, product, proton affinity (kcal/mol)
- chloro: O=CN1CCN(Cl)CC1, O=CN1CC[NH+](Cl)CC1, 204.5
- amino: NN1CCN(C=O)CC1, N[NH+]1CCN(C=O)CC1, 216.2
- acetamido: CC(=O)NN1CCN(C=O)CC1, CC(=O)N[NH+]1CCN(C=O)CC1, 218.2
- vinyl: C=CN1CCN(C=O)CC1, C=C[NH+]1CCN(C=O)CC1, 215.1
- mercapto: O=CN1CCN(S)CC1, O=CN1CC[NH+](S)CC1, 207.7
- H: O=CN1CCNCC1, O=CN1CC[NH2+]CC1, 217.0
- nitro: O=CN1CCN([N+](=O)[O-])CC1, O=CN1CC[NH+]([N+](=O)[O-])CC1, 190.8
- fluoro: O=CN1CCN(F)CC1, O=CN1CC[NH+](F)CC1, 201.0
- ethyl: CCN1CCN(C=O)CC1, CC[NH+]1CCN(C=O)CC1, 224.1
- methylthio: CSN1CCN(C=O)CC1, CS[NH+]1CCN(C=O)CC1, 213.4
- phenyl: O=CN1CCN(c2ccccc2)CC1, O=CN1CC[NH+](c2ccccc2)CC1, 221.3
- aminomethyl: NCN1CCN(C=O)CC1, NC[NH+]1CCN(C=O)CC1, 225.9
- tert-butyl: CC(C)(C)N1CCN(C=O)CC1, CC(C)(C)[NH+]1CCN(C=O)CC1, 228.3
- acetoxy: CC(=O)ON1CCN(C=O)CC1, CC(=O)O[NH+]1CCN(C=O)CC1, 216.2
- cyano: N#CN1CCN(C=O)CC1, N#C[NH+]1CCN(C=O)CC1, 186.2
- isopropyl: CC(C)N1CCN(C=O)CC1, CC(C)[NH+]1CCN(C=O)CC1, 227.0
- cyclopropyl: O=CN1CCN(C2CC2)CC1, O=CN1CC[NH+](C2CC2)CC1, 221.8
- hydroxy: O=CN1CCN(O)CC1, O=CN1CC[NH+](O)CC1, 209.0
- dimethylamino: CN(C)N1CCN(C=O)CC1, CN(C)[NH+]1CCN(C=O)CC1, 221.0
- methyl: CN1CCN(C=O)CC1, C[NH+]1CCN(C=O)CC1, 221.6